Deprotonation enthalpies (computed, gas phase, 298.15 K, ±3 kJ/mol)

**CP(C)c1cc(F)[nH]n1**

ion formed: atom, deprotonation enthalpy (kJ/mol)
CP(C)c1cc(F)[n-]n1: N, 1413

**CP(C)c1cc(N)[nH]n1**

CP(C)c1cc(N)[n-]n1: N, 1448
CP(C)c1cc([NH-])[nH]n1: N, 1491

**CP(C)c1cc(NCOC(C)(C)C)no1**

CP(C)c1cc([N-]COC(C)(C)C)no1: N, 1489

**CP(C)c1cc(S(=O)(=O)Nc2cccc(Br)c2)ccc1CCO**

CP(C)c1cc(S(=O)(=O)[N-]c2cccc(Br)c2)ccc1CCO: N, 1362
CP(C)c1cc(S(=O)(=O)Nc2cccc(Br)c2)ccc1CC[O-]: O, 1518

**CP(C)c1cc(S)c2c(NC(CN)c3cnc(N)o3)c[nH]c2c1**

CP(C)c1cc([S-])c2c(NC(CN)c3cnc(N)o3)c[nH]c2c1: S, 1364
CP(C)c1cc(S)c2c(NC(CN)c3cnc(N)o3)c[n-]c2c1: N, 1416
CP(C)c1cc(S)c2c(NC(CN)c3cnc([NH-])o3)c[nH]c2c1: N, 1474
CP(C)c1cc(S)c2c([N-]C(CN)c3cnc(N)o3)c[nH]c2c1: N, 1488

**CP(C)c1cc2ccc(NN)c(C(C)(C)C)c2[nH]1**

CP(C)c1cc2ccc(NN)c(C(C)(C)C)c2[n-]1: N, 1430
CP(C)c1cc2ccc([N-]N)c(C(C)(C)C)c2[nH]1: N, 1483
CP(C)c1cc2ccc(N[NH-])c(C(C)(C)C)c2[nH]1: N, 1579

**CP(C)c1cc[nH]c1**

CP(C)c1cc[n-]c1: N, 1469